Electron affinities of radicals, calculated (gas phase, 298.15 K, ±0.02 eV)

radical: anion | electron affinity (eV)
[CH2]C(=O)OC(CC#N)CCOC: [CH2-]C(=O)OC(CC#N)CCOC | 2.234
[CH2]C(=O)OC(CCOC)c1cccs1: [CH2-]C(=O)OC(CCOC)c1cccs1 | 2.003
COCCC([S])OC(C)=O: COCCC([S-])OC(C)=O | 2.521
[CH2]C(=O)OC(S)CCOC: [CH2-]C(=O)OC(S)CCOC | 2.092
[CH2]C(=O)OC(CC(F)(F)F)c1ccc(OC)cc1: [CH2-]C(=O)OC(CC(F)(F)F)c1ccc(OC)cc1 | 2.132
[CH2]C(=O)OC(C[N+](=O)[O-])c1ccc(OC)cc1: [CH2-]C(=O)OC(C[N+](=O)[O-])c1ccc(OC)cc1 | 2.292
[CH2]C(=O)OC(CC(C)C)SC: [CH2-]C(=O)OC(CC(C)C)SC | 2.146
[CH2]C(=O)OC(C[SiH3])SC: [CH2-]C(=O)OC(C[SiH3])SC | 2.210